Computed bond strengths (gas phase, 298.15 K, ±0.5 kcal/mol)

C=CCOCC=CCC(=O)O:

bond	radicals formed	bond dissociation enthalpy (kcal/mol)
C-H	[CH]=CCOCC=CCC(=O)O + hydrogen atom, [H]	111.0
C-H	C=CCOCC=[C]CC(=O)O + hydrogen atom, [H]	110.2
O-H	C=CCOCC=CCC([O])=O + hydrogen atom, [H]	109.8
C-H	C=CCOC[C]=CCC(=O)O + hydrogen atom, [H]	109.7
C-O	C=CCOCC=CC[C]=O + hydroxyl radical, [OH]	109.4
C-H	C=[C]COCC=CCC(=O)O + hydrogen atom, [H]	109.0
C-C	[CH2]OCC=C + [CH]=CCC(=O)O	99.0
C-C	[CH]=CCOCC=C + [CH2]C(=O)O	98.3
C-C	vinyl radical, [CH]=C + [CH2]OCC=CCC(=O)O	97.9
C-H	C=C[CH]OCC=CCC(=O)O + hydrogen atom, [H]	83.1
C-H	C=CCOCC=C[CH]C(=O)O + hydrogen atom, [H]	82.6
C-H	C=CCO[CH]C=CCC(=O)O + hydrogen atom, [H]	82.1
C-C	[CH2]C=CCOCC=C + O=[C]O	79.2
C-O	C=CC[O] + [CH2]C=CCC(=O)O	72.2
C-O	allyl radical, [CH2]C=C + [O]CC=CCC(=O)O	72.0

N#CCCC=C=Cc1ccc(N)cc1:

bond	radicals formed	bond dissociation enthalpy (kcal/mol)
C-C	[C]#N + [CH2]CC=C=Cc1ccc(N)cc1	121.8
C-H	N#CCCC=C=Cc1c[c]c(N)cc1 + hydrogen atom, [H]	113.4
C-H	N#CCCC=C=Cc1[c]cc(N)cc1 + hydrogen atom, [H]	112.7
C-N	N#CCCC=C=Cc1cc[c]cc1 + amino radical, [NH2]	104.4
C-C	[CH]=C=CCCC#N + Nc1cc[c]cc1	97.3
C-H	N#C[CH]CC=C=Cc1ccc(N)cc1 + hydrogen atom, [H]	93.3
N-H	N#CCCC=C=Cc1ccc([NH])cc1 + hydrogen atom, [H]	88.8
C-H	N#CC[CH]C=C=Cc1ccc(N)cc1 + hydrogen atom, [H]	87.8
C-H	N#CCCC=C=[C]c1ccc(N)cc1 + hydrogen atom, [H]	85.6
C-H	N#CCC[C]=C=Cc1ccc(N)cc1 + hydrogen atom, [H]	82.3
C-C	[CH2]CC#N + [CH]=C=Cc1ccc(N)cc1	74.3
C-C	[CH2]C#N + [CH2]C=C=Cc1ccc(N)cc1	71.5

COC(=O)C(O)C(=O)OCC=O:

bond	radicals formed	bond dissociation enthalpy (kcal/mol)
O-H	COC(=O)C([O])C(=O)OCC=O + hydrogen atom, [H]	112.4
C-O	methoxy radical, C[O] + O=[C]C(O)C(=O)OCC=O	101.1
C-H	[CH2]OC(=O)C(O)C(=O)OCC=O + hydrogen atom, [H]	100.9
C-O	COC(=O)C(O)[C]=O + [O]CC=O	100.1
C-H	COC(=O)C(O)C(=O)OC[C]=O + hydrogen atom, [H]	90.8
C-H	COC(=O)C(O)C(=O)O[CH]C=O + hydrogen atom, [H]	90.7
C-O	COC(=O)[CH]C(=O)OCC=O + hydroxyl radical, [OH]	90.4
C-O	methyl radical, [CH3] + [O]C(=O)C(O)C(=O)OCC=O	90.2
C-H	COC(=O)[C](O)C(=O)OCC=O + hydrogen atom, [H]	82.9
C-C	[CH2]OC(=O)C(O)C(=O)OC + formyl radical, [CH]=O	82.0
C-O	COC(=O)C(O)C([O])=O + [CH2]C=O	81.9
C-C	COC(=O)[CH]O + O=[C]OCC=O	76.6
C-C	CO[C]=O + O=CCOC(=O)[CH]O	75.2

CN=CS(C)(=O)=O:

bond	radicals formed	bond dissociation enthalpy (kcal/mol)
C-H	[CH2]S(=O)(=O)C=NC + hydrogen atom, [H]	104.9
C-H	CN=[C]S(C)(=O)=O + hydrogen atom, [H]	96.9
C-H	[CH2]N=CS(C)(=O)=O + hydrogen atom, [H]	89.0
C-N	methyl radical, [CH3] + CS(=O)(=O)C=[N]	75.4
C-S	CN=C[S](=O)=O + methyl radical, [CH3]	72.2
C-S	[CH]=NC + C[S](=O)=O	66.0

OCCC1CC(O)C1:

bond	radicals formed	bond dissociation enthalpy (kcal/mol)
O-H	[O]CCC1CC(O)C1 + hydrogen atom, [H]	104.7
O-H	[O]C1CC(CCO)C1 + hydrogen atom, [H]	103.2
C-H	OCCC1[CH]C(O)C1 + hydrogen atom, [H]	101.0
C-H	OC[CH]C1CC(O)C1 + hydrogen atom, [H]	98.7
C-H	OCC[C]1CC(O)C1 + hydrogen atom, [H]	97.7
C-O	OCCC1C[CH]C1 + hydroxyl radical, [OH]	97.4
C-H	OCCC1C[C](O)C1 + hydrogen atom, [H]	95.6
C-H	O[CH]CC1CC(O)C1 + hydrogen atom, [H]	94.9
C-O	hydroxyl radical, [OH] + [CH2]CC1CC(O)C1	94.0
C-C	[CH2]CO + OC1C[CH]C1	90.8
C-C	[CH2]O + [CH2]C1CC(O)C1	85.4

O=C(O)c1cccc(C(=O)C[N+](=O)[O-])c1:

bond	radicals formed	bond dissociation enthalpy (kcal/mol)
C-H	O=C(O)c1[c]ccc(C(=O)C[N+](=O)[O-])c1 + hydrogen atom, [H]	114.3
C-H	O=C(O)c1[c]c(C(=O)C[N+](=O)[O-])ccc1 + hydrogen atom, [H]	113.7
C-H	O=C(O)c1c[c]cc(C(=O)C[N+](=O)[O-])c1 + hydrogen atom, [H]	113.5
C-H	O=C(C[N+](=O)[O-])c1[c]ccc(C(=O)O)c1 + hydrogen atom, [H]	113.1
O-H	[O]C(=O)c1cccc(C(=O)C[N+](=O)[O-])c1 + hydrogen atom, [H]	110.8
C-O	O=[C]c1cccc(C(=O)C[N+](=O)[O-])c1 + hydroxyl radical, [OH]	110.5
C-C	O=[C]O + O=C(C[N+](=O)[O-])c1c[c]ccc1	106.9
C-C	O=C(O)c1c[c]ccc1 + O=[C]C[N+](=O)[O-]	99.2
C-H	O=C(O)c1cccc(C(=O)[CH][N+](=O)[O-])c1 + hydrogen atom, [H]	98.0
C-C	O=[C]c1cccc(C(=O)O)c1 + [CH2][N+](=O)[O-]	80.3
C-N	[CH2]C(=O)c1cccc(C(=O)O)c1 + O=[N+][O-]	50.9

FC(F)(F)Oc1cc(CCCc2ccc3ccccc3c2)n[nH]1:

bond	radicals formed	bond dissociation enthalpy (kcal/mol)
C-F	fluorine atom, [F] + F[C](F)Oc1cc(CCCc2ccc3ccccc3c2)n[nH]1	126.7
C-H	FC(F)(F)Oc1[c]c(CCCc2ccc3ccccc3c2)n[nH]1 + hydrogen atom, [H]	121.2
C-O	[O]C(F)(F)F + [c]1cc(CCCc2ccc3ccccc3c2)n[nH]1	113.7
C-H	FC(F)(F)Oc1cc(CCCc2[c]c3ccccc3cc2)n[nH]1 + hydrogen atom, [H]	113.1
C-H	FC(F)(F)Oc1cc(CCCc2ccc3[c]cccc3c2)n[nH]1 + hydrogen atom, [H]	113.0
C-H	FC(F)(F)Oc1cc(CCCc2c[c]c3ccccc3c2)n[nH]1 + hydrogen atom, [H]	112.8
C-H	FC(F)(F)Oc1cc(CCCc2ccc3c[c]ccc3c2)n[nH]1 + hydrogen atom, [H]	112.8
C-H	FC(F)(F)Oc1cc(CCCc2ccc3ccc[c]c3c2)n[nH]1 + hydrogen atom, [H]	112.7
C-H	FC(F)(F)Oc1cc(CCCc2ccc3cc[c]cc3c2)n[nH]1 + hydrogen atom, [H]	112.5
C-H	FC(F)(F)Oc1cc(CCCc2[c]cc3ccccc3c2)n[nH]1 + hydrogen atom, [H]	112.4
C-C	FC(F)(F)Oc1c[c]n[nH]1 + [CH2]CCc1ccc2ccccc2c1	111.0
C-C	[CH2]CCc1cc(OC(F)(F)F)[nH]n1 + [c]1ccc2ccccc2c1	105.2
C-H	FC(F)(F)Oc1cc(C[CH]Cc2ccc3ccccc3c2)n[nH]1 + hydrogen atom, [H]	99.4
N-H	FC(F)(F)OC1=CC(CCCc2ccc3ccccc3c2)=N[N]1 + hydrogen atom, [H]	97.2
C-H	FC(F)(F)Oc1cc([CH]CCc2ccc3ccccc3c2)n[nH]1 + hydrogen atom, [H]	89.3
C-H	FC(F)(F)Oc1cc(CC[CH]c2ccc3ccccc3c2)n[nH]1 + hydrogen atom, [H]	88.5
C-C	[CH2]c1cc(OC(F)(F)F)[nH]n1 + [CH2]Cc1ccc2ccccc2c1	81.7
C-C	[CH2]Cc1cc(OC(F)(F)F)[nH]n1 + [CH2]c1ccc2ccccc2c1	78.7
C-O	F[C](F)F + [O]c1cc(CCCc2ccc3ccccc3c2)n[nH]1	68.7

C#CCOc1cccc(Br)c1:

bond	radicals formed	bond dissociation enthalpy (kcal/mol)
C-H	[C]#CCOc1cccc(Br)c1 + hydrogen atom, [H]	133.6
C-C	[C]#C + [CH2]Oc1cccc(Br)c1	120.0
C-H	C#CCOc1cc[c]c(Br)c1 + hydrogen atom, [H]	115.0
C-H	C#CCOc1[c]c(Br)ccc1 + hydrogen atom, [H]	113.9
C-H	C#CCOc1[c]ccc(Br)c1 + hydrogen atom, [H]	113.5
C-H	C#CCOc1c[c]cc(Br)c1 + hydrogen atom, [H]	112.8
C-O	C#CC[O] + Brc1c[c]ccc1	102.2
C-H	C#C[CH]Oc1cccc(Br)c1 + hydrogen atom, [H]	86.8
C-Br	C#CCOc1c[c]ccc1 + bromine atom, [Br]	82.0
C-O	C#C[CH2] + [O]c1cccc(Br)c1	53.5